**Conformers, computed (isolated molecules, atoms numbered as in the SMILES, hydrogens last, ±0.1 kcal/mol)**

CSSCOC(F)(F)F:

conformer: shape | energy above the lowest (kcal/mol)
- 1: C1-S2-S3-C4 -86°; S2-S3-C4-O5 74°; S3-C4-O5-C6 94°; C4-O5-C6-F7 -177° | 0.00
- 2: C1-S2-S3-C4 87°; S2-S3-C4-O5 -74°; S3-C4-O5-C6 179°; C4-O5-C6-F7 180° | 0.00
- 3: C1-S2-S3-C4 -89°; S2-S3-C4-O5 -74°; S3-C4-O5-C6 173°; C4-O5-C6-F7 179° | 1.37
- 4: C1-S2-S3-C4 89°; S2-S3-C4-O5 76°; S3-C4-O5-C6 93°; C4-O5-C6-F7 -56° | 1.46
- 5: C1-S2-S3-C4 -90°; S2-S3-C4-O5 -95°; S3-C4-O5-C6 81°; C4-O5-C6-F7 167° | 1.97

CSSCP(C)C:

- 1: C1-S2-S3-C4 91°; S2-S3-C4-P5 -75°; S3-C4-P5-C6 -73° | 0.00
- 2: C1-S2-S3-C4 88°; S2-S3-C4-P5 93°; S3-C4-P5-C6 54° | 0.42
- 3: C1-S2-S3-C4 -84°; S2-S3-C4-P5 -179°; S3-C4-P5-C6 51° | 0.47
- 4: C1-S2-S3-C4 87°; S2-S3-C4-P5 73°; S3-C4-P5-C6 174° | 1.10
- 5: C1-S2-S3-C4 85°; S2-S3-C4-P5 -175°; S3-C4-P5-C6 -180° | 1.20

CSSCS:

- 1: C1-S2-S3-C4 93°; S2-S3-C4-S5 -68°; S3-C4-S5-H11 -62° | 0.00
- 2: C1-S2-S3-C4 98°; S2-S3-C4-S5 -59°; S3-C4-S5-H11 71° | 0.03
- 3: C1-S2-S3-C4 -84°; S2-S3-C4-S5 -64°; S3-C4-S5-H11 61° | 0.21
- 4: C1-S2-S3-C4 -86°; S2-S3-C4-S5 -177°; S3-C4-S5-H11 65° | 0.30
- 5: C1-S2-S3-C4 86°; S2-S3-C4-S5 -178°; S3-C4-S5-H11 67° | 0.41

CSSCS(C)(=O)=O:

- 1: C1-S2-S3-C4 93°; S2-S3-C4-S5 -92°; S3-C4-S5-C6 -60° | 0.00
- 2: C1-S2-S3-C4 94°; S2-S3-C4-S5 -94°; S3-C4-S5-C6 -178° | 1.17
- 3: C1-S2-S3-C4 -86°; S2-S3-C4-S5 -96°; S3-C4-S5-C6 57° | 1.37
- 4: C1-S2-S3-C4 98°; S2-S3-C4-S5 -68°; S3-C4-S5-C6 91° | 2.03
- 5: C1-S2-S3-C4 91°; S2-S3-C4-S5 82°; S3-C4-S5-C6 60° | 2.04